## Acidities, calculated (gas phase, 298.15 K, ±0.02 eV)

### COC(=O)C[N+](=O)[O-]

ion formed	atom	deprotonation enthalpy (eV)
COC(=O)[CH-][N+](=O)[O-]	C	14.604

### OC1CCC(O)CC1

ion formed	atom	deprotonation enthalpy (eV)
[O-]C1CCC(O)CC1	O	16.054

### O=CC1CCCC(COC2CCNCC2)C1

ion formed	atom	deprotonation enthalpy (eV)
O=C[C-]1CCCC(COC2CCNCC2)C1	C	15.607
O=CC1CCCC(COC2CC[N-]CC2)C1	N	16.614

### CC1CC(S)OC1=O

ion formed	atom	deprotonation enthalpy (eV)
CC1CC([S-])OC1=O	S	14.643
C[C-]1CC(S)OC1=O	C	15.691

### COc1c(N=Cn2cnnc2Br)c(F)cc(C(N)=O)c1S(N)(=O)=O

ion formed	atom	deprotonation enthalpy (eV)
COc1c(N=Cn2cnnc2Br)c(F)cc(C(N)=O)c1S([NH-])(=O)=O	N	14.279
COc1c(N=Cn2cnnc2Br)c(F)cc(C([NH-])=O)c1S(N)(=O)=O	N	14.527